## Calculated conformers (gas phase, atoms numbered as in the SMILES, hydrogens last, machine-learned potential, ±0.1 kcal/mol)

### COCC(=O)/N=C\C(=O)OC

conformer	shape	ΔE (kcal/mol)
1	C1-O2-C3-C4 85°; O2-C3-C4-O5 178°; C3-C4-N6-C7 85°; N6-C7-C8-O9 -2°; C7-C8-O10-C11 179°	0.00
2	C1-O2-C3-C4 -175°; O2-C3-C4-O5 172°; C3-C4-N6-C7 87°; N6-C7-C8-O9 -2°; C7-C8-O10-C11 180°	0.07
3	C1-O2-C3-C4 73°; O2-C3-C4-O5 5°; C3-C4-N6-C7 100°; N6-C7-C8-O9 -15°; C7-C8-O10-C11 -179°	0.26
4	C1-O2-C3-C4 76°; O2-C3-C4-O5 -8°; C3-C4-N6-C7 -105°; N6-C7-C8-O9 -155°; C7-C8-O10-C11 -176°	1.28
5	C1-O2-C3-C4 -73°; O2-C3-C4-O5 -5°; C3-C4-N6-C7 -104°; N6-C7-C8-O9 -159°; C7-C8-O10-C11 -177°	1.30

### COCC(=O)/N=C/C(C)=O

conformer	shape	ΔE (kcal/mol)
1	C1-O2-C3-C4 -76°; O2-C3-C4-O5 6°; C3-C4-N6-C7 128°; N6-C7-C8-C9 -1°	0.00
2	C1-O2-C3-C4 -73°; O2-C3-C4-O5 -4°; C3-C4-N6-C7 -130°; N6-C7-C8-C9 2°	0.17
3	C1-O2-C3-C4 -176°; O2-C3-C4-O5 -151°; C3-C4-N6-C7 -107°; N6-C7-C8-C9 -2°	0.19
4	C1-O2-C3-C4 178°; O2-C3-C4-O5 -10°; C3-C4-N6-C7 -138°; N6-C7-C8-C9 0°	1.44

### COCC(=O)/N=C\C(C)=O

conformer	shape	ΔE (kcal/mol)
1	C1-O2-C3-C4 85°; O2-C3-C4-O5 179°; C3-C4-N6-C7 88°; N6-C7-C8-C9 175°	0.00
2	C1-O2-C3-C4 -84°; O2-C3-C4-O5 178°; C3-C4-N6-C7 -89°; N6-C7-C8-C9 -175°	0.01
3	C1-O2-C3-C4 -73°; O2-C3-C4-O5 -7°; C3-C4-N6-C7 -103°; N6-C7-C8-C9 -161°	0.27
4	C1-O2-C3-C4 74°; O2-C3-C4-O5 0°; C3-C4-N6-C7 -103°; N6-C7-C8-C9 -161°	1.13

### COCC(=O)/N=C\C=O

conformer	shape	ΔE (kcal/mol)
1	C1-O2-C3-C4 -178°; O2-C3-C4-O5 -141°; C3-C4-N6-C7 -91°; N6-C7-C8-O9 178°	0.00
2	C1-O2-C3-C4 -94°; O2-C3-C4-O5 -157°; C3-C4-N6-C7 -87°; N6-C7-C8-O9 179°	0.55
3	C1-O2-C3-C4 86°; O2-C3-C4-O5 178°; C3-C4-N6-C7 88°; N6-C7-C8-O9 -4°	1.43

### COCC(=O)/N=C/Cc1ccccc1

conformer	shape	ΔE (kcal/mol)
1	C1-O2-C3-C4 76°; O2-C3-C4-O5 -7°; C3-C4-N6-C7 -135°; N6-C7-C8-C9 -114°; C7-C8-C9-C10 70°	0.00
2	C1-O2-C3-C4 -76°; O2-C3-C4-O5 7°; C3-C4-N6-C7 136°; N6-C7-C8-C9 117°; C7-C8-C9-C10 -84°	0.05
3	C1-O2-C3-C4 -74°; O2-C3-C4-O5 -3°; C3-C4-N6-C7 -137°; N6-C7-C8-C9 -114°; C7-C8-C9-C10 74°	0.17
4	C1-O2-C3-C4 72°; O2-C3-C4-O5 5°; C3-C4-N6-C7 138°; N6-C7-C8-C9 116°; C7-C8-C9-C10 98°	0.20
5	C1-O2-C3-C4 180°; O2-C3-C4-O5 -150°; C3-C4-N6-C7 -109°; N6-C7-C8-C9 -114°; C7-C8-C9-C10 -133°	0.44

### COCC(=O)/N=C\Cc1ccccc1

conformer	shape	ΔE (kcal/mol)
1	C1-O2-C3-C4 81°; O2-C3-C4-O5 -179°; C3-C4-N6-C7 98°; N6-C7-C8-C9 -122°; C7-C8-C9-C10 -123°	0.00
2	C1-O2-C3-C4 -92°; O2-C3-C4-O5 -157°; C3-C4-N6-C7 -96°; N6-C7-C8-C9 133°; C7-C8-C9-C10 -83°	0.03
3	C1-O2-C3-C4 86°; O2-C3-C4-O5 171°; C3-C4-N6-C7 103°; N6-C7-C8-C9 114°; C7-C8-C9-C10 -68°	0.04
4	C1-O2-C3-C4 -75°; O2-C3-C4-O5 -1°; C3-C4-N6-C7 -112°; N6-C7-C8-C9 -113°; C7-C8-C9-C10 70°	0.25
5	C1-O2-C3-C4 -79°; O2-C3-C4-O5 15°; C3-C4-N6-C7 115°; N6-C7-C8-C9 -80°; C7-C8-C9-C10 98°	0.59